**Computed reaction thermochemistry (isolated molecules, 298.15 K, ±0.6 kcal/mol)**

reaction,type,heat of reaction (kcal/mol),Gibbs energy of reaction (kcal/mol),log10 K
OCC(CF)C(O)Cl + Cl (hydrogen chloride) = OCC(CO)CF + ClCl (chlorine),reverse of the chlorination of a saturated carbon,32.6,31.9,-23.4